**Isomers, calculated (isolated molecules, 298.15 K)**

**C5H8BrNO2 (±1.7 kJ/mol)**

{"isomer": "CC(=O)N/C=C(\\O)CBr", "relative_enthalpy_kj_per_mol": 0.0}
{"isomer": "CC(=O)N[C@@H](O)/C=C/Br", "relative_enthalpy_kj_per_mol": 22.7}
{"isomer": "O=C(C[C@@H]1CO1)NCBr", "relative_enthalpy_kj_per_mol": 84.6}
{"isomer": "CON1C[C@@H](Br)CC1=O", "relative_enthalpy_kj_per_mol": 166.4}

**C15H19NO (±1.1 kJ/mol)**

{"isomer": "CC(=O)c1cccc(N[C@@H]2CC[C@H]3C[C@H]32)c1C", "relative_enthalpy_kj_per_mol": 0.0}
{"isomer": "CC(=O)c1cccc(N[C@@H]2CC[C@@H]3C[C@@H]32)c1C", "relative_enthalpy_kj_per_mol": 2.1}

**C6H10O3S (±0.8 kJ/mol)**

{"isomer": "CS/C(O)=C/C(=O)CCO", "relative_enthalpy_kj_per_mol": 0.0}
{"isomer": "CS/C(O)=C\\C(=O)CCO", "relative_enthalpy_kj_per_mol": 54.2}